## Computed bond dissociation enthalpies (gas phase, 298.15 K, ±0.03 eV)

### c1cc2ccc(C3CC3)nc2cc1C1CC1

bond: radicals formed | bond dissociation enthalpy (eV)
C-H: [c]1c(C2CC2)ccc2ccc(C3CC3)nc12 + hydrogen atom ([H]) | 4.958
C-H: [c]1cc2ccc(C3CC3)nc2cc1C1CC1 + hydrogen atom ([H]) | 4.902
C-H: [c]1cc2ccc(C3CC3)cc2nc1C1CC1 + hydrogen atom ([H]) | 4.900
C-C: [c]1ccc2ccc(C3CC3)nc2c1 + [CH]1CC1 | 4.890
C-H: [c]1cc(C2CC2)cc2nc(C3CC3)ccc12 + hydrogen atom ([H]) | 4.883
C-H: [c]1cc(C2CC2)nc2cc(C3CC3)ccc12 + hydrogen atom ([H]) | 4.864
C-C: [c]1ccc2ccc(C3CC3)cc2n1 + [CH]1CC1 | 4.756
C-H: [CH]1CC1c1ccc2ccc(C3CC3)cc2n1 + hydrogen atom ([H]) | 4.746
C-H: [CH]1CC1c1ccc2ccc(C3CC3)nc2c1 + hydrogen atom ([H]) | 4.730
C-H: c1cc2ccc([C]3CC3)nc2cc1C1CC1 + hydrogen atom ([H]) | 4.372
C-H: c1cc2ccc(C3CC3)nc2cc1[C]1CC1 + hydrogen atom ([H]) | 4.198

### c1ccc(-c2ccc3cccnc3c2)cc1

C-C: phenyl radical ([c]1ccccc1) + [c]1ccc2cccnc2c1 | 5.126
C-H: [c]1c(-c2ccccc2)ccc2cccnc12 + hydrogen atom ([H]) | 4.980
C-H: [c]1cnc2cc(-c3ccccc3)ccc2c1 + hydrogen atom ([H]) | 4.916
C-H: [c]1ccc(-c2ccc3cccnc3c2)cc1 + hydrogen atom ([H]) | 4.899
C-H: [c]1cc(-c2ccccc2)cc2ncccc12 + hydrogen atom ([H]) | 4.891
C-H: [c]1ccccc1-c1ccc2cccnc2c1 + hydrogen atom ([H]) | 4.889
C-H: [c]1cc2cccnc2cc1-c1ccccc1 + hydrogen atom ([H]) | 4.887
C-H: [c]1cccc(-c2ccc3cccnc3c2)c1 + hydrogen atom ([H]) | 4.883
C-H: [c]1ccnc2cc(-c3ccccc3)ccc12 + hydrogen atom ([H]) | 4.872
C-H: [c]1ccc2ccc(-c3ccccc3)cc2n1 + hydrogen atom ([H]) | 4.600

### c1ccc(Cc2ccc3ccccc3n2)cc1

C-H: [c]1cccc2ccc(Cc3ccccc3)nc12 + hydrogen atom ([H]) | 4.977
C-H: [c]1cc2ccccc2nc1Cc1ccccc1 + hydrogen atom ([H]) | 4.905
C-H: [c]1ccc2nc(Cc3ccccc3)ccc2c1 + hydrogen atom ([H]) | 4.901
C-H: [c]1ccc(Cc2ccc3ccccc3n2)cc1 + hydrogen atom ([H]) | 4.894
C-H: [c]1cccc2nc(Cc3ccccc3)ccc12 + hydrogen atom ([H]) | 4.891
C-H: [c]1ccc2ccc(Cc3ccccc3)nc2c1 + hydrogen atom ([H]) | 4.886
C-H: [c]1ccccc1Cc1ccc2ccccc2n1 + hydrogen atom ([H]) | 4.879
C-H: [c]1cccc(Cc2ccc3ccccc3n2)c1 + hydrogen atom ([H]) | 4.877
C-H: [c]1cc(Cc2ccccc2)nc2ccccc12 + hydrogen atom ([H]) | 4.868
C-C: phenyl radical ([c]1ccccc1) + [CH2]c1ccc2ccccc2n1 | 3.987
C-C: benzyl radical ([CH2]c1ccccc1) + [c]1ccc2ccccc2n1 | 3.764
C-H: [CH](c1ccccc1)c1ccc2ccccc2n1 + hydrogen atom ([H]) | 3.542

### c1ccc(Cc2ccc3cccnc3c2)cc1

C-H: [c]1c(Cc2ccccc2)ccc2cccnc12 + hydrogen atom ([H]) | 4.981
C-H: [c]1cnc2cc(Cc3ccccc3)ccc2c1 + hydrogen atom ([H]) | 4.915
C-H: [c]1cc2cccnc2cc1Cc1ccccc1 + hydrogen atom ([H]) | 4.912
C-H: [c]1ccc(Cc2ccc3cccnc3c2)cc1 + hydrogen atom ([H]) | 4.895
C-H: [c]1cc(Cc2ccccc2)cc2ncccc12 + hydrogen atom ([H]) | 4.887
C-H: [c]1ccccc1Cc1ccc2cccnc2c1 + hydrogen atom ([H]) | 4.881
C-H: [c]1cccc(Cc2ccc3cccnc3c2)c1 + hydrogen atom ([H]) | 4.878
C-H: [c]1ccnc2cc(Cc3ccccc3)ccc12 + hydrogen atom ([H]) | 4.871
C-H: [c]1ccc2ccc(Cc3ccccc3)cc2n1 + hydrogen atom ([H]) | 4.601
C-C: benzyl radical ([CH2]c1ccccc1) + [c]1ccc2cccnc2c1 | 3.963
C-C: phenyl radical ([c]1ccccc1) + [CH2]c1ccc2cccnc2c1 | 3.915
C-H: [CH](c1ccccc1)c1ccc2cccnc2c1 + hydrogen atom ([H]) | 3.591

### c1ccc2nc(C3CC3)ccc2c1

C-H: [c]1cccc2ccc(C3CC3)nc12 + hydrogen atom ([H]) | 4.975
C-H: [c]1ccc2nc(C3CC3)ccc2c1 + hydrogen atom ([H]) | 4.903
C-H: [c]1cc2ccccc2nc1C1CC1 + hydrogen atom ([H]) | 4.897
C-H: [c]1cccc2nc(C3CC3)ccc12 + hydrogen atom ([H]) | 4.888
C-H: [c]1ccc2ccc(C3CC3)nc2c1 + hydrogen atom ([H]) | 4.883
C-H: [c]1cc(C2CC2)nc2ccccc12 + hydrogen atom ([H]) | 4.867
C-C: [c]1ccc2ccccc2n1 + [CH]1CC1 | 4.771
C-H: [CH]1CC1c1ccc2ccccc2n1 + hydrogen atom ([H]) | 4.765
C-H: c1ccc2nc([C]3CC3)ccc2c1 + hydrogen atom ([H]) | 4.372

### c1ccc2ncccc2c1

C-H: [c]1cccc2cccnc12 + hydrogen atom ([H]) | 4.984
C-H: [c]1cnc2ccccc2c1 + hydrogen atom ([H]) | 4.914
C-H: [c]1ccc2ncccc2c1 + hydrogen atom ([H]) | 4.901
C-H: [c]1cccc2ncccc12 + hydrogen atom ([H]) | 4.893
C-H: [c]1ccc2cccnc2c1 + hydrogen atom ([H]) | 4.889
C-H: [c]1ccnc2ccccc12 + hydrogen atom ([H]) | 4.872
C-H: [c]1ccc2ccccc2n1 + hydrogen atom ([H]) | 4.601

### Brc1cc2ccc(-c3ccccc3)cc2o1

C-H: Brc1[c]c2ccc(-c3ccccc3)cc2o1 + hydrogen atom ([H]) | 5.256
C-C: Brc1cc2cc[c]cc2o1 + phenyl radical ([c]1ccccc1) | 5.136
C-H: Brc1cc2ccc(-c3ccccc3)[c]c2o1 + hydrogen atom ([H]) | 5.001
C-H: Brc1cc2[c]cc(-c3ccccc3)cc2o1 + hydrogen atom ([H]) | 4.928
C-H: Brc1cc2c[c]c(-c3ccccc3)cc2o1 + hydrogen atom ([H]) | 4.902
C-H: Brc1cc2ccc(-c3cc[c]cc3)cc2o1 + hydrogen atom ([H]) | 4.901
C-H: Brc1cc2ccc(-c3c[c]ccc3)cc2o1 + hydrogen atom ([H]) | 4.883
C-H: Brc1cc2ccc(-c3[c]cccc3)cc2o1 + hydrogen atom ([H]) | 4.875
C-Br: bromine atom ([Br]) + [c]1cc2ccc(-c3ccccc3)cc2o1 | 3.731

### Brc1cc2ccc(Cc3ccccc3)cc2o1

C-H: Brc1[c]c2ccc(Cc3ccccc3)cc2o1 + hydrogen atom ([H]) | 5.254
C-H: Brc1cc2ccc(Cc3ccccc3)[c]c2o1 + hydrogen atom ([H]) | 4.997
C-H: Brc1cc2[c]cc(Cc3ccccc3)cc2o1 + hydrogen atom ([H]) | 4.923
C-H: Brc1cc2c[c]c(Cc3ccccc3)cc2o1 + hydrogen atom ([H]) | 4.918
C-H: Brc1cc2ccc(Cc3cc[c]cc3)cc2o1 + hydrogen atom ([H]) | 4.896
C-H: Brc1cc2ccc(Cc3[c]cccc3)cc2o1 + hydrogen atom ([H]) | 4.881
C-H: Brc1cc2ccc(Cc3c[c]ccc3)cc2o1 + hydrogen atom ([H]) | 4.877
C-C: Brc1cc2cc[c]cc2o1 + benzyl radical ([CH2]c1ccccc1) | 3.950
C-C: [CH2]c1ccc2cc(Br)oc2c1 + phenyl radical ([c]1ccccc1) | 3.893
C-Br: bromine atom ([Br]) + [c]1cc2ccc(Cc3ccccc3)cc2o1 | 3.730
C-H: Brc1cc2ccc([CH]c3ccccc3)cc2o1 + hydrogen atom ([H]) | 3.586